Enthalpies of isomers, calculated (gas phase, 298.15 K)

**C5H8N2O2 (±0.8 kJ/mol)**

isomer	relative enthalpy (kJ/mol)
O=[N+]([O-])C/N=C\C1CC1	10.9
O=[N+]([O-])C/N=C/C1CC1	0.0

**C17H18N4O (±4 kJ/mol)**

isomer	relative enthalpy (kJ/mol)
N#Cc1cccc(C(=O)[C@H]2CCC[C@H]3CN[C@H](C#CN)[C@@H]32)n1	210.4
c1ccc(CNc2cccnc2CCCc2nnco2)cc1	69.1
CCc1nc(CO)cnc1CCc1cnc2ccccc2n1	0.0

**C16H28N4O3 (±4 kJ/mol)**

isomer	relative enthalpy (kJ/mol)
CO[C@H]1ON[C@@H]2C[C@H](C(=O)N3CNC[C@H]4CCCNC[C@@H]43)C[C@@H]12	161.1
CC(C)(C)[C@H]1C[C@H](NO)[C@H]2C[C@@H](C[C@@H](O)c3nnc[nH]3)C[C@H]2O1	78.5
CCC[C@]1(NC(=O)c2ncon2)C[C@H]([C@@H](CC)CO)CCCN1	0.0